Calculated positions (Å), relaxed molecules. Atoms in the order of the SMILES, hydrogens last

{"atoms": ["C", "C", "C", "N", "C", "C", "N", "O", "O", "C", "C", "O", "H", "H", "H", "H", "H", "H", "H", "H", "H", "H"],
 "positions": [[-0.29, 2.22, -2.1], [0.17, 0.97, -2.04], [-0.37, -0.1, -1.14], [0.63, -0.43, -0.15], [0.65, -1.6, 0.5], [1.39, -1.94, 1.59], [2.25, -1.03, 2.25], [2.86, -1.43, 3.23], [2.34, 0.13, 1.81], [-1.7, 0.26, -0.51], [-1.81, 0.72, 0.87], [-2.14, -0.63, 0.52], [-1.12, 2.55, -1.48], [0.16, 2.94, -2.76], [1.01, 0.67, -2.66], [-0.54, -1.01, -1.74], [1.2, 0.3, 0.25], [-0.01, -2.36, 0.11], [1.36, -2.92, 2.03], [-2.48, 0.54, -1.21], [-0.91, 0.83, 1.47], [-2.65, 1.33, 1.16]]}

Bonds of each atom but hydrogen, with their lengths:
C1: C2 1.33, H13 1.09, H14 1.08
C2: C1 1.33, C3 1.50, H15 1.09
C3: C2 1.50, N4 1.45, C10 1.52, H16 1.10
N4: C3 1.45, C5 1.34, H17 1.01
C5: N4 1.34, C6 1.36, H18 1.08
C6: C5 1.36, N7 1.42, H19 1.07
N7: C6 1.42, O8 1.22, O9 1.24
O8: N7 1.22
O9: N7 1.24
C10: C3 1.52, C11 1.46, O12 1.43, H20 1.08
C11: C10 1.46, O12 1.43, H21 1.09, H22 1.08
O12: C10 1.43, C11 1.43

Double bonds: C1=C2, C5=C6, N7=O8

SMILES: C=C[C@@H](N/C=C\[N+](=O)[O-])[C@@H]1CO1


{"atoms": ["C", "C", "O", "C", "C", "C", "C", "F", "F", "C", "C", "C", "C", "H", "H", "H", "H", "H", "H", "H", "H", "H", "H", "H", "H", "H", "H", "H", "H"],
 "positions": [[-2.05, 1.78, -1.61], [-1.49, 0.66, -2.05], [-0.51, -0.08, -1.46], [0.1, 0.45, -0.29], [-0.74, 0.22, 0.93], [-1.8, -0.58, 0.97], [-2.57, -0.77, 2.23], [-3.87, -0.44, 2.05], [-2.56, -2.09, 2.59], [1.51, -0.16, -0.19], [1.43, -1.68, -0.1], [2.3, 0.24, -1.43], [2.21, 0.4, 1.05], [-2.81, 2.24, -2.23], [-1.81, 2.25, -0.67], [-1.78, 0.2, -2.98], [0.23, 1.53, -0.43], [-0.44, 0.75, 1.83], [-2.15, -1.12, 0.1], [-2.18, -0.2, 3.07], [2.44, -2.1, -0.05], [0.89, -2.0, 0.8], [0.93, -2.1, -0.97], [1.83, -0.15, -2.34], [3.31, -0.16, -1.37], [2.37, 1.32, -1.52], [2.21, 1.49, 1.05], [1.75, 0.05, 1.97], [3.25, 0.07, 1.05]]}

Bonds of each atom but hydrogen, with their lengths:
C1: C2 1.33, H14 1.08, H15 1.08
C2: C1 1.33, O3 1.36, H16 1.08
O3: C2 1.36, C4 1.42
C4: O3 1.42, C5 1.50, C10 1.54, H17 1.10
C5: C4 1.50, C6 1.33, H18 1.09
C6: C5 1.33, C7 1.49, H19 1.08
C7: C6 1.49, F8 1.35, F9 1.37, H20 1.09
F8: C7 1.35
F9: C7 1.37
C10: C4 1.54, C11 1.52, C12 1.52, C13 1.53
C11: C10 1.52, H21 1.09, H22 1.10, H23 1.09
C12: C10 1.52, H24 1.10, H25 1.09, H26 1.09
C13: C10 1.53, H27 1.09, H28 1.09, H29 1.09

Double bonds: C1=C2, C5=C6

SMILES: C=CO[C@@H](/C=C/C(F)F)C(C)(C)C